## Effects of one substituent, computed (gas phase, 298.15 K, ±3 kJ/mol)

### Bond dissociation enthalpy

substituent,molecule,product,bond dissociation enthalpy (kJ/mol)
phenyl,N#CC(Cc1ccccc1)c1ccc(N)cc1,N#C[CH]c1ccc(N)cc1 + [CH2]c1ccccc1,244.7
mercapto,N#CC(CS)c1ccc(N)cc1,N#C[CH]c1ccc(N)cc1 + [CH2]S,265.7
phenoxy,N#CC(COc1ccccc1)c1ccc(N)cc1,N#C[CH]c1ccc(N)cc1 + [CH2]Oc1ccccc1,280.6
hydroxy,N#CC(CO)c1ccc(N)cc1,N#C[CH]c1ccc(N)cc1 + [CH2]O,282.2
H,CC(C#N)c1ccc(N)cc1,[CH3] + N#C[CH]c1ccc(N)cc1,291.2
propargyl,C#CCCC(C#N)c1ccc(N)cc1,C#CC[CH2] + N#C[CH]c1ccc(N)cc1,298.3
benzyl,N#CC(CCc1ccccc1)c1ccc(N)cc1,N#C[CH]c1ccc(N)cc1 + [CH2]Cc1ccccc1,299.0

### Deprotonation enthalpy

substituent,molecule,product,deprotonation enthalpy (kJ/mol)
trifluoromethoxy,O=C(COC(F)(F)F)C(O)O,O=C(COC(F)(F)F)[C-](O)O,1474.5
chloro,O=C(CCl)C(O)O,O=C(CCl)[C-](O)O,1485.6
acetoxy,CC(=O)OCC(=O)C(O)O,CC(=O)OCC(=O)[C-](O)O,1490.4
4-pyridyl,O=C(Cc1ccncc1)C(O)O,O=C(Cc1ccncc1)[C-](O)O,1491.4
aminomethyl,NCCC(=O)C(O)O,NCCC(=O)[C-](O)O,1519.1
propynyl,CC#CCC(=O)C(O)O,CC#CCC(=O)[C-](O)O,1523.8
H,CC(=O)C(O)O,CC(=O)[C-](O)O,1539.6

### Loss of water

substituent,molecule,product,reaction enthalpy (kJ/mol)
dihydroxyboryl,OCC(CB(O)O)c1ccco1,C=C(CB(O)O)c1ccco1 + O,12.2
H,CC(CO)c1ccco1,C=C(C)c1ccco1 + O,19.3
4-nitrophenyl,O=[N+]([O-])c1ccc(CC(CO)c2ccco2)cc1,C=C(Cc1ccc([N+](=O)[O-])cc1)c1ccco1 + O,23.2
2-furyl,OCC(Cc1ccco1)c1ccco1,C=C(Cc1ccco1)c1ccco1 + O,25.2
methoxy,COCC(CO)c1ccco1,C=C(COC)c1ccco1 + O,25.7
hydroxy,OCC(CO)c1ccco1,C=C(CO)c1ccco1 + O,28.2
acetoxy,CC(=O)OCC(CO)c1ccco1,C=C(COC(C)=O)c1ccco1 + O,29.8